Relaxed molecules: calculated positions (Å); atoms in no particular order

| atom | x (Å) | y (Å) | z (Å) |
| --- | --- | --- | --- |
| H1 | -0.907 | 1.022 | 2.079 |
| H2 | -1.899 | 2.471 | 1.597 |
| H3 | 0.365 | -1.533 | -3.297 |
| C4 | -0.073 | 0.351 | -0.525 |
| C5 | 2.642 | -1.263 | 1.186 |
| C6 | -1.218 | 1.222 | -0.105 |
| C7 | -1.530 | 1.491 | 1.334 |
| B8 | -0.317 | -0.472 | -1.841 |
| O9 | -1.577 | -0.590 | -2.356 |
| C10 | 2.923 | -1.871 | 2.188 |
| H11 | 3.179 | -2.414 | 3.063 |
| H12 | -2.383 | -0.466 | 0.756 |
| C13 | 2.273 | -0.510 | -0.014 |
| C14 | -2.437 | 0.591 | 0.539 |
| H15 | -3.417 | 0.960 | 0.276 |
| H16 | -2.229 | -0.166 | -1.794 |
| O17 | 0.698 | -1.073 | -2.524 |
| C18 | 1.038 | 0.315 | 0.228 |
| H19 | 2.136 | -1.185 | -0.853 |
| H20 | 1.079 | 0.928 | 1.123 |
| H21 | 3.100 | 0.158 | -0.270 |
| H22 | -1.443 | 2.035 | -0.787 |

Bonds of each atom but hydrogen, with their lengths:
C4: C6 1.499, B8 1.571, C18 1.343
C5: C10 1.205, C13 1.464
C6: C4 1.499, C7 1.497, C14 1.516, H22 1.085
C7: H1 1.078, H2 1.080, C6 1.497, C14 1.505
B8: C4 1.571, O9 1.366, O17 1.363
O9: B8 1.366, H16 0.960
C10: C5 1.205, H11 1.061
C13: C5 1.464, C18 1.505, H19 1.086, H21 1.093
C14: C6 1.516, C7 1.505, H12 1.080, H15 1.080
O17: H3 0.959, B8 1.363
C18: C4 1.343, C13 1.505, H20 1.086

Double bond: C4=C18
Triple bond: C5#C10

SMILES: C#CC/C=C(\B(O)O)C1CC1

Atoms in the order of the SMILES: C10, C5, C13, C18, C4, B8, O17, O9, C6, C14, C7


| atom | x (Å) | y (Å) | z (Å) |
| --- | --- | --- | --- |
| H1 | -0.329 | -2.426 | -0.981 |
| C2 | 2.451 | 1.837 | 0.141 |
| O3 | -3.084 | -2.082 | -2.124 |
| H4 | -0.639 | -0.559 | 1.847 |
| H5 | -0.477 | 1.413 | 1.940 |
| H6 | -1.507 | -1.251 | -2.975 |
| H7 | 2.745 | 1.785 | -0.907 |
| C8 | 0.600 | 1.528 | 1.794 |
| H9 | 1.124 | 0.774 | 2.389 |
| C10 | -2.417 | -2.035 | -1.122 |
| H11 | 3.106 | 1.170 | 0.705 |
| H12 | 1.452 | -0.679 | 0.176 |
| H13 | 0.371 | 2.135 | -0.237 |
| H14 | 0.998 | 0.088 | -1.342 |
| C15 | 0.994 | 1.431 | 0.323 |
| H16 | -1.373 | 0.314 | -0.213 |
| H17 | 2.622 | 2.853 | 0.493 |
| O18 | -0.820 | -1.174 | 1.134 |
| C19 | -0.966 | -1.554 | -1.181 |
| C20 | 0.768 | 0.043 | -0.278 |
| O21 | -0.718 | -1.037 | -2.456 |
| O22 | -2.887 | -2.416 | 0.061 |
| C23 | -0.644 | -0.499 | -0.123 |
| H24 | -2.235 | -2.166 | 0.741 |
| H25 | 0.865 | 2.504 | 2.199 |

Bonds of each atom but hydrogen, with their lengths:
C2: H7 1.090, H11 1.092, C15 1.523, H17 1.089
O3: C10 1.205
C8: H5 1.093, H9 1.094, C15 1.526, H25 1.089
C10: O3 1.205, C19 1.530, O22 1.329
C15: C2 1.523, C8 1.526, H13 1.094, C20 1.529
O18: H4 0.959, C23 1.438
C19: H1 1.098, C10 1.530, O21 1.398, C23 1.528
C20: H12 1.093, H14 1.090, C15 1.529, C23 1.520
O21: H6 0.968, C19 1.398
O22: C10 1.329, H24 0.975
C23: H16 1.096, O18 1.438, C19 1.528, C20 1.520

Double bond: O3=C10

SMILES: CC(C)C[C@H](O)[C@H](O)C(=O)O

Atoms in the order of the SMILES: C2, C15, C8, C20, C23, O18, C19, O21, C10, O3, O22